Bond dissociation enthalpies, computed (gas phase, 298.15 K, some bonds left out, ±0.5 kcal/mol):

C#Cc1ccc(C#C)c(F)c1

{"bond": "C-C", "radicals_formed": "C#Cc1cc[c]c(F)c1 + [C]#C", "bond_dissociation_enthalpy_kcal_per_mol": 141.1}
{"bond": "C-C", "radicals_formed": "[C]#C + C#Cc1cc[c]cc1F", "bond_dissociation_enthalpy_kcal_per_mol": 139.7}
{"bond": "C-H", "radicals_formed": "[C]#Cc1ccc(C#C)c(F)c1 + [H] (hydrogen atom)", "bond_dissociation_enthalpy_kcal_per_mol": 131.4}
{"bond": "C-H", "radicals_formed": "[C]#Cc1ccc(C#C)cc1F + [H] (hydrogen atom)", "bond_dissociation_enthalpy_kcal_per_mol": 131.3}
{"bond": "C-F", "radicals_formed": "C#Cc1[c]cc(C#C)cc1 + [F] (fluorine atom)", "bond_dissociation_enthalpy_kcal_per_mol": 126.2}
{"bond": "C-H", "radicals_formed": "C#Cc1[c]c(F)c(C#C)cc1 + [H] (hydrogen atom)", "bond_dissociation_enthalpy_kcal_per_mol": 116.8}
{"bond": "C-H", "radicals_formed": "C#Cc1[c]cc(C#C)c(F)c1 + [H] (hydrogen atom)", "bond_dissociation_enthalpy_kcal_per_mol": 115.0}
{"bond": "C-H", "radicals_formed": "C#Cc1c[c]c(C#C)c(F)c1 + [H] (hydrogen atom)", "bond_dissociation_enthalpy_kcal_per_mol": 114.6}

C#Cn1nnnc1C#CC(O)Br

{"bond": "C-C", "radicals_formed": "C#Cn1[c]nnn1 + [C]#CC(O)Br", "bond_dissociation_enthalpy_kcal_per_mol": 146.8}
{"bond": "C-H", "radicals_formed": "[C]#Cn1nnnc1C#CC(O)Br + [H] (hydrogen atom)", "bond_dissociation_enthalpy_kcal_per_mol": 132.0}
{"bond": "C-C", "radicals_formed": "[C]#Cc1nnnn1C#C + O[CH]Br", "bond_dissociation_enthalpy_kcal_per_mol": 119.1}
{"bond": "C-N", "radicals_formed": "[C]#C + OC(Br)C#CC1=NN=N[N]1", "bond_dissociation_enthalpy_kcal_per_mol": 115.2}
{"bond": "C-H", "radicals_formed": "C#Cn1nnnc1C#C[C](O)Br + [H] (hydrogen atom)", "bond_dissociation_enthalpy_kcal_per_mol": 84.2}
{"bond": "C-O", "radicals_formed": "C#Cn1nnnc1C#C[CH]Br + [OH] (hydroxyl radical)", "bond_dissociation_enthalpy_kcal_per_mol": 80.5}
{"bond": "C-Br", "radicals_formed": "C#Cn1nnnc1C#C[CH]O + [Br] (bromine atom)", "bond_dissociation_enthalpy_kcal_per_mol": 50.6}

CSCC(N)CBr

{"bond": "N-H", "radicals_formed": "CSCC([NH])CBr + [H] (hydrogen atom)", "bond_dissociation_enthalpy_kcal_per_mol": 101.4}
{"bond": "C-H", "radicals_formed": "CSCC(N)[CH]Br + [H] (hydrogen atom)", "bond_dissociation_enthalpy_kcal_per_mol": 99.2}
{"bond": "C-H", "radicals_formed": "[CH2]SCC(N)CBr + [H] (hydrogen atom)", "bond_dissociation_enthalpy_kcal_per_mol": 93.9}
{"bond": "C-H", "radicals_formed": "CS[CH]C(N)CBr + [H] (hydrogen atom)", "bond_dissociation_enthalpy_kcal_per_mol": 92.9}
{"bond": "C-N", "radicals_formed": "CSC[CH]CBr + [NH2] (amino radical)", "bond_dissociation_enthalpy_kcal_per_mol": 84.0}
{"bond": "C-H", "radicals_formed": "CSC[C](N)CBr + [H] (hydrogen atom)", "bond_dissociation_enthalpy_kcal_per_mol": 83.6}
{"bond": "C-C", "radicals_formed": "CSC[CH]N + [CH2]Br", "bond_dissociation_enthalpy_kcal_per_mol": 82.1}
{"bond": "C-S", "radicals_formed": "C[S] + [CH2]C(N)CBr", "bond_dissociation_enthalpy_kcal_per_mol": 74.3}
{"bond": "C-S", "radicals_formed": "[CH3] (methyl radical) + NC(C[S])CBr", "bond_dissociation_enthalpy_kcal_per_mol": 73.6}
{"bond": "C-Br", "radicals_formed": "[CH2]C(N)CSC + [Br] (bromine atom)", "bond_dissociation_enthalpy_kcal_per_mol": 72.0}
{"bond": "C-C", "radicals_formed": "[CH2]SC + N[CH]CBr", "bond_dissociation_enthalpy_kcal_per_mol": 70.5}

CC(=O)Oc1cnc(S)nc1

{"bond": "C-H", "radicals_formed": "CC(=O)Oc1[c]nc(S)nc1 + [H] (hydrogen atom)", "bond_dissociation_enthalpy_kcal_per_mol": 107.6}
{"bond": "C-O", "radicals_formed": "CC([O])=O + Sc1nc[c]cn1", "bond_dissociation_enthalpy_kcal_per_mol": 100.0}
{"bond": "C-H", "radicals_formed": "[CH2]C(=O)Oc1cnc(S)nc1 + [H] (hydrogen atom)", "bond_dissociation_enthalpy_kcal_per_mol": 98.5}
{"bond": "C-C", "radicals_formed": "[CH3] (methyl radical) + O=[C]Oc1cnc(S)nc1", "bond_dissociation_enthalpy_kcal_per_mol": 95.6}
{"bond": "S-H", "radicals_formed": "CC(=O)Oc1cnc([S])nc1 + [H] (hydrogen atom)", "bond_dissociation_enthalpy_kcal_per_mol": 89.5}
{"bond": "C-S", "radicals_formed": "CC(=O)Oc1cn[c]nc1 + [SH] (sulfanyl radical)", "bond_dissociation_enthalpy_kcal_per_mol": 87.5}
{"bond": "C-O", "radicals_formed": "C[C]=O (acetyl radical) + [O]c1cnc(S)nc1", "bond_dissociation_enthalpy_kcal_per_mol": 74.6}

OCCN=CCc1ccccc1

{"bond": "C-H", "radicals_formed": "OCCN=CCc1cc[c]cc1 + [H] (hydrogen atom)", "bond_dissociation_enthalpy_kcal_per_mol": 113.1}
{"bond": "C-H", "radicals_formed": "OCCN=CCc1[c]cccc1 + [H] (hydrogen atom)", "bond_dissociation_enthalpy_kcal_per_mol": 112.7}
{"bond": "C-H", "radicals_formed": "OCCN=CCc1c[c]ccc1 + [H] (hydrogen atom)", "bond_dissociation_enthalpy_kcal_per_mol": 112.6}
{"bond": "O-H", "radicals_formed": "[O]CCN=CCc1ccccc1 + [H] (hydrogen atom)", "bond_dissociation_enthalpy_kcal_per_mol": 106.4}
{"bond": "C-H", "radicals_formed": "OCCN=[C]Cc1ccccc1 + [H] (hydrogen atom)", "bond_dissociation_enthalpy_kcal_per_mol": 97.7}
{"bond": "C-O", "radicals_formed": "[OH] (hydroxyl radical) + [CH2]CN=CCc1ccccc1", "bond_dissociation_enthalpy_kcal_per_mol": 96.5}
{"bond": "C-H", "radicals_formed": "O[CH]CN=CCc1ccccc1 + [H] (hydrogen atom)", "bond_dissociation_enthalpy_kcal_per_mol": 95.0}
{"bond": "C-C", "radicals_formed": "[CH2]C=NCCO + [c]1ccccc1 (phenyl radical)", "bond_dissociation_enthalpy_kcal_per_mol": 91.7}
{"bond": "C-H", "radicals_formed": "OC[CH]N=CCc1ccccc1 + [H] (hydrogen atom)", "bond_dissociation_enthalpy_kcal_per_mol": 87.0}
{"bond": "C-H", "radicals_formed": "OCCN=C[CH]c1ccccc1 + [H] (hydrogen atom)", "bond_dissociation_enthalpy_kcal_per_mol": 80.9}
{"bond": "C-C", "radicals_formed": "[CH]=NCCO + [CH2]c1ccccc1 (benzyl radical)", "bond_dissociation_enthalpy_kcal_per_mol": 78.9}
{"bond": "C-N", "radicals_formed": "[CH2]CO + [N]=CCc1ccccc1", "bond_dissociation_enthalpy_kcal_per_mol": 77.6}
{"bond": "C-C", "radicals_formed": "[CH2]O + [CH2]N=CCc1ccccc1", "bond_dissociation_enthalpy_kcal_per_mol": 77.3}